Reaction thermochemistry, computed (gas phase, 298.15 K, ±0.4 to 1 kcal/mol)

reaction: type, reaction enthalpy (kcal/mol), ΔG (kcal/mol), log10 K
- CCC(CN)CCCl ⇌ C=CC(CC)CN + Cl (hydrogen chloride): loss of hydrogen chloride, 13.9, 2.8, -2.0
- CCC(CN)CCCl + ClCl (chlorine) ⇌ CCC(CCCl)C(N)Cl + Cl (hydrogen chloride): chlorination of a saturated carbon, -33.4, -32.3, 23.6
- CCC(CN)CCCl + C (methane) ⇌ CCC (propane) + NCCCCCl: exchange of groups with methane, 3.7, 1.5, -1.1
- CCC(CN)CCCl + ClCl (chlorine) ⇌ CCC(CN)C(Cl)CCl + Cl (hydrogen chloride): chlorination of a saturated carbon, -29.1, -28.2, 20.7
- CCC(CN)CCCl + C (methane) ⇌ CC (ethane) + CC(CN)CCCl: exchange of groups with methane, 2.1, 1.3, -0.9
- CCC(CN)CCCl + O (water) ⇌ CCC(CN)CCO + Cl (hydrogen chloride): exchange of chlorine for hydroxyl, 4.4, 5.5, -4.0
- CCC(Cl)CN ⇌ CCC=CN + Cl (hydrogen chloride): loss of hydrogen chloride, 12.9, 2.0, -1.5
- CCC(Cl)CN ⇌ CC=CCN + Cl (hydrogen chloride): loss of hydrogen chloride, 16.7, 5.7, -4.2
- CCC(Cl)CN + C (methane) ⇌ CCC (propane) + NCCCl: exchange of groups with methane, 6.2, 4.5, -3.3
- CCC(Cl)CN + ClCl (chlorine) ⇌ CC(Cl)C(Cl)CN + Cl (hydrogen chloride): chlorination of a saturated carbon, -29.7, -28.9, 21.2
- CCC(Cl)CN + O (water) ⇌ CCC(O)CN + Cl (hydrogen chloride): exchange of chlorine for hydroxyl, 3.8, 4.6, -3.4
- CCC(Cl)CN + ClCl (chlorine) ⇌ NCC(Cl)CCCl + Cl (hydrogen chloride): chlorination of a saturated carbon, -28.8, -28.3, 20.7
- CCC(Cl)CN + C (methane) ⇌ CCCCl + CCN (ethylamine): exchange of groups with methane, 6.7, 4.4, -3.2
- CCCC(C)CN + ClCl (chlorine) ⇌ CC(Cl)CC(C)CN + Cl (hydrogen chloride): chlorination of a saturated carbon, -33.1, -31.8, 23.3
- CCCC(C)CN + C (methane) ⇌ CC (ethane) + CCCCCN: exchange of groups with methane, 3.7, 2.7, -1.9
- CCCC(C)CN + ClCl (chlorine) ⇌ CCC(Cl)C(C)CN + Cl (hydrogen chloride): chlorination of a saturated carbon, -33.0, -31.7, 23.2
- CCCC(CN)C1CO1 + C (methane) ⇌ CC1CO1 (methyloxirane) + CCCCCN: exchange of groups with methane, 4.2, 1.8, -1.4
- CCCC(CN)C1CO1 + ClCl (chlorine) ⇌ CCCC(CN)C1OC1Cl + Cl (hydrogen chloride): chlorination of a saturated carbon, -31.2, -30.9, 22.7
- CCCC(CN)C1CO1 + ClCl (chlorine) ⇌ CCCC(C(N)Cl)C1CO1 + Cl (hydrogen chloride): chlorination of a saturated carbon, -35.2, -33.3, 24.4
- CCCC(CN)C1CO1 + O (water) ⇌ CCCC(CN)C(O)CO: opening of the epoxide with water, -22.6, -10.8, 7.9
- CCCC(CN)C1CO1 + C (methane) ⇌ CCCC (butane) + NCCC1CO1: exchange of groups with methane, 4.0, 2.4, -1.8
- CCCC(CN)SC + C (methane) ⇌ CCCC (butane) + CSCCN: exchange of groups with methane, 4.3, 2.2, -1.6
- CCCC(CN)SC + OO (hydrogen peroxide) ⇌ CCCC(CN)S(C)=O + O (water): oxidation of the sulfur atom with hydrogen peroxide, -52.5, -50.6, 37.1
- CCCC(CN)SC + ClCl (chlorine) ⇌ CSC(CN)CCCCl + Cl (hydrogen chloride): chlorination of a saturated carbon, -29.2, -28.3, 20.7
- CCCC(CN)SC + ClCl (chlorine) ⇌ CCC(Cl)C(CN)SC + Cl (hydrogen chloride): chlorination of a saturated carbon, -31.2, -30.5, 22.4
- CCCC(CN)c1ccc(C(F)(F)F)cc1 + O[N+](=O)[O-] (nitric acid) ⇌ CCCC(CN)c1ccc(C(F)(F)F)c([N+](=O)[O-])c1 + O (water): nitration of the aromatic ring with nitric acid, -22.4, -20.3, 14.9
- CCCC(CN)c1ccc(C(F)(F)F)cc1 + ClCl (chlorine) ⇌ NCC(CCCCl)c1ccc(C(F)(F)F)cc1 + Cl (hydrogen chloride): chlorination of a saturated carbon, -28.6, -27.7, 20.3
- CCCC(CN)c1ccc(C(F)(F)F)cc1 + O[N+](=O)[O-] (nitric acid) ⇌ CCCC(CN)c1ccc(C(F)(F)F)cc1[N+](=O)[O-] + O (water): nitration of the aromatic ring with nitric acid, -25.6, -23.7, 17.4
- CCCC(CN)c1ccc(C(F)(F)F)cc1 + ClCl (chlorine) ⇌ CC(Cl)CC(CN)c1ccc(C(F)(F)F)cc1 + Cl (hydrogen chloride): chlorination of a saturated carbon, -32.4, -31.2, 22.9
- CCCC(CN)c1ccc(C(F)(F)F)cc1 + ClCl (chlorine) ⇌ CCCC(CN)c1ccc(C(F)(F)F)cc1Cl + Cl (hydrogen chloride): chlorination of the aromatic ring, -28.1, -27.3, 20.0
- CCCC(CN)c1ccc(C(F)(F)F)cc1 + C (methane) ⇌ CCCC(CN)c1ccc(C)cc1 + FC(F)F (fluoroform): exchange of groups with methane, 5.9, 3.2, -2.4
- CCCC(CN)c1ccc(C(F)(F)F)cc1 + ClCl (chlorine) ⇌ CCCC(CN)c1ccc(C(F)(F)F)c(Cl)c1 + Cl (hydrogen chloride): chlorination of the aromatic ring, -25.5, -24.6, 18.1
- CCCC(CN)c1ccc(C(F)(F)F)cc1 + C (methane) ⇌ CC(CN)c1ccc(C(F)(F)F)cc1 + CCC (propane): exchange of groups with methane, 3.1, 1.4, -1.0